## Conformers, computed (gas phase, atoms numbered as in the SMILES, hydrogens last, ±0.1 kcal/mol)

### C#CC/C=C/C(=O)C[Si](C)(C)C

| conformer | shape | relative energy (kcal/mol) |
| --- | --- | --- |
| 1 | C2-C3-C4-C5 -1°; C4-C5-C6-O7 -4°; C5-C6-C8-Si9 90°; C6-C8-Si9-C10 63° | 0.00 |
| 2 | C2-C3-C4-C5 -3°; C4-C5-C6-O7 -3°; C5-C6-C8-Si9 87°; C6-C8-Si9-C10 -62° | 0.01 |
| 3 | C2-C3-C4-C5 -1°; C4-C5-C6-O7 176°; C5-C6-C8-Si9 95°; C6-C8-Si9-C10 60° | 0.65 |
| 4 | C2-C3-C4-C5 -122°; C4-C5-C6-O7 -178°; C5-C6-C8-Si9 -93°; C6-C8-Si9-C10 -59° | 0.78 |

### C#CC/C=C\C(=O)C[Si](C)(C)C

| conformer | shape | relative energy (kcal/mol) |
| --- | --- | --- |
| 1 | C2-C3-C4-C5 -162°; C4-C5-C6-O7 -12°; C5-C6-C8-Si9 91°; C6-C8-Si9-C10 61° | 0.00 |
| 2 | C2-C3-C4-C5 160°; C4-C5-C6-O7 12°; C5-C6-C8-Si9 90°; C6-C8-Si9-C10 -60° | 0.00 |
| 3 | C2-C3-C4-C5 150°; C4-C5-C6-O7 16°; C5-C6-C8-Si9 85°; C6-C8-Si9-C10 52° | 0.05 |
| 4 | C2-C3-C4-C5 133°; C4-C5-C6-O7 23°; C5-C6-C8-Si9 82°; C6-C8-Si9-C10 168° | 0.16 |
| 5 | C2-C3-C4-C5 129°; C4-C5-C6-O7 24°; C5-C6-C8-Si9 86°; C6-C8-Si9-C10 173° | 0.18 |